# Computed isomers of C5H11NO5S (isolated molecules, 298.15 K, ±0.02 eV)

| isomer | ΔH relative to the lowest isomer listed (eV) |
| --- | --- |
| CS(=O)(=O)COC(=O)[C@H](O)CN | 0.000 |
| C[C@H](CC[N+](=O)[O-])OS(C)(=O)=O | 2.272 |